Electron affinities of radicals, calculated (gas phase, 298.15 K, from a machine-learned potential, ±0.6 kcal/mol)

radical,anion,electron affinity (kcal/mol)
COC(C[CH]C#N)(OC)c1ccc(C)cc1,COC(C[CH-]C#N)(OC)c1ccc(C)cc1,36.9
C=C[CH]C(=O)Nc1cccc(N(C)C)c1,C=C[CH-]C(=O)Nc1cccc(N(C)C)c1,42.6
Cc1ccc(C(C)([NH])C#N)cc1,Cc1ccc(C(C)([NH-])C#N)cc1,43.3
[CH2]C(=O)Nc1ccc(C(C)(C)C)[nH]1,[CH2-]C(=O)Nc1ccc(C(C)(C)C)[nH]1,46.5
C=CC=CC(=O)[CH]CC=C,C=CC=CC(=O)[CH-]CC=C,49.4
CC(=O)NC1=CC=C(C(C)(C)C)[N]1,CC(=O)Nc1ccc(C(C)(C)C)[n-]1,49.7
CC(=O)[N]c1ccc(C(C)(C)C)[nH]1,CC(=O)[N-]c1ccc(C(C)(C)C)[nH]1,50.2
COC1=C[N]c2cc(C=O)ccc21,COc1c[n-]c2cc(C=O)ccc12,59.8
C=CCC(=O)[N]c1cccc(N(C)C)c1,C=CCC(=O)[N-]c1cccc(N(C)C)c1,62.2
[C]#C[SiH2]CC(C)(C)C,[C-]#C[SiH2]CC(C)(C)C,78.7
N#Cc1ccc([CH]C(=O)OP(=O)(O)O)cc1,N#Cc1ccc([CH-]C(=O)OP(=O)(O)O)cc1,80.9
[O]c1nc2ccc([N+](=O)[O-])cc2[nH]1,O=[N+]([O-])c1ccc2nc([O-])[nH]c2c1,81.0
[O]c1ccc([N+](=O)[O-])nc1,O=[N+]([O-])c1ccc([O-])cn1,81.7
O=[N+]([O-])c1ccc2c(c1)[N]C(O)=N2,O=[N+]([O-])c1ccc2nc(O)[n-]c2c1,87.1
N#Cc1ccc(CC(=O)OP([O])(=O)O)cc1,N#Cc1ccc(CC(=O)OP(=O)([O-])O)cc1,117.1